Bond dissociation enthalpy by substituent, calculated (gas phase, 298.15 K, ±0.02 eV)

| substituent | molecule | product | bond dissociation enthalpy (eV) |
| --- | --- | --- | --- |
| nitro | N#CC(O)C(=O)OC[N+](=O)[O-] | N#CC([O])C(=O)OC[N+](=O)[O-] + [H] | 4.859 |
| phenyl | N#CC(O)C(=O)OCc1ccccc1 | N#CC([O])C(=O)OCc1ccccc1 + [H] | 4.864 |
| bromo | N#CC(O)C(=O)OCBr | N#CC([O])C(=O)OCBr + [H] | 4.866 |
| vinyl | C=CCOC(=O)C(O)C#N | C=CCOC(=O)C([O])C#N + [H] | 4.870 |
| hydroxymethyl | N#CC(O)C(=O)OCCO | N#CC([O])C(=O)OCCO + [H] | 4.892 |

| substituent | molecule | product | bond dissociation enthalpy (eV) |
| --- | --- | --- | --- |
| H | CC(N)(O)[SiH3] | C[C](N)[SiH3] + [OH] | 3.705 |
| phenoxy | NC(O)([SiH3])COc1ccccc1 | N[C]([SiH3])COc1ccccc1 + [OH] | 3.708 |
| 4-chlorophenyl | NC(O)([SiH3])Cc1ccc(Cl)cc1 | N[C]([SiH3])Cc1ccc(Cl)cc1 + [OH] | 3.729 |
| 4-aminophenyl | Nc1ccc(CC(N)(O)[SiH3])cc1 | N[C]([SiH3])Cc1ccc(N)cc1 + [OH] | 3.750 |
| 2-furyl | NC(O)([SiH3])Cc1ccco1 | N[C]([SiH3])Cc1ccco1 + [OH] | 3.758 |

| substituent | molecule | product | bond dissociation enthalpy (eV) |
| --- | --- | --- | --- |
| cyclopropyl | O=C(NC(Br)C1CC1)c1ccccc1 | O=C(NC(Br)C1CC1)c1c[c]ccc1 + [H] | 4.897 |
| methoxy | COC(Br)NC(=O)c1ccccc1 | COC(Br)NC(=O)c1c[c]ccc1 + [H] | 4.900 |
| mercapto | O=C(NC(S)Br)c1ccccc1 | O=C(NC(S)Br)c1c[c]ccc1 + [H] | 4.903 |
| isopropyl | CC(C)C(Br)NC(=O)c1ccccc1 | CC(C)C(Br)NC(=O)c1c[c]ccc1 + [H] | 4.905 |
| formyl | O=CC(Br)NC(=O)c1ccccc1 | O=CC(Br)NC(=O)c1c[c]ccc1 + [H] | 4.907 |